**Interaction energies (computed, isolated molecules, molecules kept rigid in the shapes that they have in contact, zero with the same shapes far apart, ±0.004 eV)**

**O[C@@H]1C=COC1 and furan (c1ccoc1), O···C**

distance (Å)  interaction energy (eV)
2.78          -0.097
2.98          -0.190
3.18          -0.210
3.38          -0.197
3.58          -0.172
3.88          -0.131
4.18          -0.097
4.68          -0.057
5.18          -0.034
6.18          -0.013
7.18          -0.007
9.18          -0.002

**C/N=C(/C)N and N-methylacetamide (CNC(C)=O), N···H**

distance (Å)  interaction energy (eV)
1.56          -0.217
1.76          -0.394
1.96          -0.434
2.16          -0.412
2.36          -0.365
2.66          -0.289
2.96          -0.222
3.46          -0.143
3.96          -0.095
4.96          -0.048
5.96          -0.027
7.96          -0.012